Reaction enthalpies from bond strengths, computed (gas phase, 298.15 K, bond dissociation enthalpies in kJ/mol, ±2 kJ/mol)

CCCC#CCOC + hydrogen peroxide, OO → methanol, CO + COCC#CCCO
Broken: C-C in CCCC#CCOC 379.8, O-O in hydrogen peroxide, OO 209.5
Formed: C-O in methanol, CO 384.1, C-O in COCC#CCCO 402.9
ΔH = 589.3 - 787.0 = -197.7 kJ/mol

COCC#CCCO + hydrogen fluoride, F → COCC#CCF + methanol, CO
Broken: C-C in COCC#CCCO 321.4, F-H in hydrogen fluoride, F 570.3
Formed: C-F in COCC#CCF 410.3, C-H in methanol, CO 401.6
ΔH = 891.7 - 811.9 = 79.8 kJ/mol

COCC#CCN + hydrogen fluoride, F → NCC#CCF + methanol, CO
Broken: C-O in COCC#CCN 301.5, F-H in hydrogen fluoride, F 570.3
Formed: C-F in NCC#CCF 408.8, O-H in methanol, CO 438.1
ΔH = 871.8 - 846.9 = 24.9 kJ/mol

COCC#CC[N+](=O)[O-] + hydrogen, [H][H] → methane, C + O=[N+]([O-])CC#CCO
Broken: C-O in COCC#CC[N+](=O)[O-] 360.3, H-H in hydrogen, [H][H] 435.4
Formed: C-H in methane, C 438.0, O-H in O=[N+]([O-])CC#CCO 447.1
ΔH = 795.7 - 885.1 = -89.4 kJ/mol